## Computed enthalpies of isomers (isolated molecules, 298.15 K)

### C9H7N3O3 (±3 kJ/mol)

| isomer | ΔH relative to the lowest isomer listed (kJ/mol) |
| --- | --- |
| CC(=O)Oc1ccc(C(=O)N=[N+]=[N-])cc1 | 289.5 |
| NC(=O)c1ccc2nc(C(=O)O)[nH]c2c1 | 22.8 |
| NC(=O)c1nc2ccc(C(=O)O)cc2[nH]1 | 0.0 |

### C11H21BN4O5S (±1.3 kJ/mol)

| isomer | ΔH relative to the lowest isomer listed (kJ/mol) |
| --- | --- |
| Nc1nc(CO[C@@](O)(S)[C@@H]2CCCNC2)[nH]c1[C@@H](O)B(O)O | 20.1 |
| Nc1nc(CO[C@@](O)(S)[C@@H]2CCCNC2)[nH]c1[C@H](O)B(O)O | 19.1 |
| Nc1nc(CO[C@@](O)(S)[C@H]2CCCNC2)[nH]c1[C@H](O)B(O)O | 7.4 |
| Nc1nc(CO[C@@](O)(S)[C@H]2CCCNC2)[nH]c1[C@@H](O)B(O)O | 0.0 |

### C9H9NO2 (±2 kJ/mol)

| isomer | ΔH relative to the lowest isomer listed (kJ/mol) |
| --- | --- |
| CC#C[C@H]1C=C[C@H]([N+](=O)[O-])C=C1 | 447.3 |
| CC(=O)N[C@@H]1C=C1c1ccco1 | 184.8 |
| COC(=O)[C@H]1C=C[C@H](C#N)C=C1 | 54.7 |
| CC(=O)O[C@H]1C=C[C@H](C#N)C=C1 | 36.9 |
| N#C[C@H]1C=C[C@@H](CC(=O)O)C=C1 | 2.9 |
| N#CC[C@H]1C=C[C@H](C(=O)O)C=C1 | 0.0 |

### C5H11NOS (±1.5 kJ/mol)

| isomer | ΔH relative to the lowest isomer listed (kJ/mol) |
| --- | --- |
| C/N=C(\CSC)OC | 49.9 |
| CN[C@@H]1CCO[C@H]1S | 45.1 |
| CS[C@@H]1CNCOC1 | 33.1 |
| CSC(=O)CN(C)C | 13.0 |
| CC(=O)SCN(C)C | 0.0 |

### C6H12N2O (±1.7 kJ/mol)

| isomer | ΔH relative to the lowest isomer listed (kJ/mol) |
| --- | --- |
| NCC/C(=N\O)C1CC1 | 238.7 |
| NC/C(=N\O)C1CCC1 | 235.7 |
| CC(=O)CC(=N)N(C)C | 43.9 |
| NC(=O)[C@@H](N)CC1CC1 | 24.1 |
| NC(=O)C[C@@H](N)C1CC1 | 18.6 |
| C=CCC[C@@H](N)C(N)=O | 0.0 |

### C14H21ClN2O2S2 (±1.3 kJ/mol)

| isomer | ΔH relative to the lowest isomer listed (kJ/mol) |
| --- | --- |
| CO[C@@H]1C[C@@](S)(C#N)[C@@H]2OCC[C@@H]3NCS[C@H]3[C@H]2C[C@@H]1Cl | 15.2 |
| CO[C@@H]1C[C@@](S)(C#N)[C@@H]2OCC[C@H]3NCS[C@H]3[C@H]2C[C@@H]1Cl | 6.3 |
| CO[C@@H]1C[C@@](S)(C#N)[C@@H]2OCC[C@@H]3NCS[C@H]3[C@@H]2C[C@@H]1Cl | 5.1 |
| CO[C@@H]1C[C@@](S)(C#N)[C@@H]2OCC[C@@H]3NCS[C@H]3[C@@H]2C[C@H]1Cl | 0.0 |

### C8H14N2O3 (±1 kJ/mol)

| isomer | ΔH relative to the lowest isomer listed (kJ/mol) |
| --- | --- |
| C=C[C@@H](OC/C=C\N(C)C)[N+](=O)[O-] | 19.6 |
| C=C[C@@H](OC/C=C/N(C)C)[N+](=O)[O-] | 0.0 |

### C18H18N2 (±1.3 kJ/mol)

| isomer | ΔH relative to the lowest isomer listed (kJ/mol) |
| --- | --- |
| C=C[C@@H]1CCN[C@@H](C#Cc2cccc3cccnc23)C1 | 9.0 |
| C=C[C@@H]1CCN[C@H](C#Cc2cccc3cccnc23)C1 | 0.0 |